A relaxed molecule, calculated positions (Å). Atoms in no particular order

atom x y z
H1 -1.264 -2.469 1.563
C2 0.174 0.379 0.837
C3 -1.176 -1.868 0.660
C4 1.419 1.123 0.363
H5 -1.210 3.051 -0.212
C6 0.053 -1.443 -1.057
H7 -0.432 2.079 -1.476
H8 0.810 3.049 1.131
H9 0.974 -1.593 0.916
C10 -0.487 2.258 -0.396
C11 -0.900 -2.598 -0.673
H12 1.506 3.149 -0.494
H13 2.237 1.049 1.075
H14 -0.351 -3.524 -0.511
H15 -1.744 -2.795 -1.328
H16 0.084 0.457 1.927
H17 0.976 -1.692 -1.576
H18 1.753 0.713 -0.593
H19 -0.478 -0.665 -1.605
O20 -0.940 1.078 0.262
C21 0.134 -1.077 0.442
H22 -2.031 -1.201 0.575
C23 0.894 2.542 0.169

Bonds of each atom but hydrogen, with their lengths:
C2: C4 1.526, H16 1.096, O20 1.435, C21 1.509
C3: H1 1.088, C11 1.545, C21 1.546, H22 1.088
C4: C2 1.526, H13 1.087, H18 1.093, C23 1.525
C6: C11 1.546, H17 1.088, H19 1.090, C21 1.545
C10: H5 1.089, H7 1.096, O20 1.425, C23 1.519
C11: C3 1.545, C6 1.546, H14 1.089, H15 1.086
O20: C2 1.435, C10 1.425
C21: C2 1.509, C3 1.546, C6 1.545, H9 1.094
C23: C4 1.525, H8 1.091, C10 1.519, H12 1.087

SMILES: C1CC([C@H]2CCCO2)C1

Atoms in the order of the SMILES: C11, C3, C21, C2, C4, C23, C10, O20, C6